Electron affinities of radicals (calculated, gas phase, 298.15 K, machine-learned potential, ±2 kJ/mol)

radical,anion,electron affinity (kJ/mol)
C=CC(=O)O[CH]C(N)=O,C=CC(=O)O[CH-]C(N)=O,168.1
C=CC(=O)O[CH]C(=O)O,C=CC(=O)O[CH-]C(=O)O,192.3
C=CC(=O)O[CH]C(C)=O,C=CC(=O)O[CH-]C(C)=O,194.7
[CH2]C(=O)COC(=O)C=C,C=CC(=O)OCC([CH2-])=O,208.5
C=CC(=O)OCC[O],C=CC(=O)OCC[O-],208.9
C=CC(=O)OCC([NH])=O,C=CC(=O)OCC([NH-])=O,302.4
C=CC(=O)OCC([O])=O,C=CC(=O)OCC(=O)[O-],367.7